Distorted molecules: calculated positions (Å), displacements from the relaxed shape (Å), forces (eV/Å, ±0.009) and work on the way back, half of force times distance (eV); atoms in the order of the SMILES, hydrogens last

Nc1ccc([C@@H]2CC[C@H](c3cccs3)C2=O)cc1

atom  x (Å)   y (Å)   z (Å)   dx (Å)  dy (Å)  dz (Å)  Fx (eV/Å)  Fy (eV/Å)  Fz (eV/Å)  work (eV)
N1    1.792   -4.741  -0.077  0.066   -0.010  0.004   -1.341     0.969      2.110      0.045
C2    1.237   -3.486  0.303   0.010   0.003   -0.018  0.698      -0.156     3.607      0.029
C3    0.844   -2.495  -0.664  -0.033  0.028   -0.037  1.157      -2.319     1.385      0.077
C4    0.318   -1.315  -0.277  -0.007  -0.001  -0.044  0.736      -1.248     3.680      0.083
C5    0.169   -1.069  1.174   0.067   -0.041  0.059   -2.864     5.337      -7.304     0.421
C6    -0.494  0.237   1.533   0.000   -0.048  -0.001  1.011      0.514      0.971      0.013
C7    -1.838  0.609   0.974   0.045   -0.007  0.002   -0.812     -1.311     -0.267     0.014
C8    -1.934  2.085   1.012   0.007   -0.061  0.006   1.021      1.686      3.831      0.036
C9    -0.499  2.471   0.581   0.050   -0.100  0.053   -2.580     5.007      -1.433     0.353
C10   -0.454  2.449   -0.974  -0.069  -0.052  -0.004  5.016      -0.771     0.780      0.155
C11   0.805   2.201   -1.660  0.062   0.009   0.024   -6.043     1.098      -2.971     0.218
C12   0.534   2.285   -3.135  -0.014  0.023   -0.045  0.923      -0.265     2.756      0.072
C13   -0.745  2.628   -3.422  -0.019  0.007   0.001   0.471      -0.021     0.002      0.005
S14   -1.675  2.891   -2.018  0.015   0.015   0.015   -1.215     0.037      -0.448     0.012
C15   0.368   1.474   1.177   0.011   -0.026  0.035   -1.707     -1.616     0.033      -0.012
O16   1.524   1.584   1.334   -0.023  -0.021  0.030   3.098      0.171      0.541      0.029
C17   0.398   -1.977  2.014   -0.059  0.016   -0.040  3.390      -5.683     7.119      0.288
C18   1.125   -3.193  1.770   0.118   0.015   0.102   -2.344     3.649      -8.072     0.523
H19   2.322   -5.258  0.628   0.036   -0.066  0.012   -0.381     0.621      -0.555     0.031
H20   2.170   -4.750  -0.963  -0.029  -0.037  0.006   1.009      -0.228     -1.930     0.016
H21   1.110   -2.773  -1.652  0.071   -0.048  0.027   -0.242     0.219      -1.046     0.028
H22   0.136   -0.621  -1.002  0.060   -0.042  -0.013  -0.707     2.071      -1.510     0.055
H23   -0.594  0.276   2.629   -0.056  -0.042  0.002   0.168      0.010      -0.075     0.005
H24   -2.612  0.078   1.487   0.070   -0.067  -0.055  -0.641     -0.187     0.376      0.027
H25   -1.916  0.311   -0.049  0.039   0.046   0.009   0.068      -0.371     -0.861     0.011
H26   -2.694  2.556   0.453   0.053   0.000   0.052   -0.818     0.225      -0.926     0.046
H27   -2.140  2.504   2.134   -0.053  0.011   0.103   0.647      -1.110     -2.335     0.144
H28   -0.283  3.615   0.895   -0.033  0.060   0.008   -0.058     -2.679     -0.498     0.081
H29   1.695   1.918   -1.261  0.019   -0.011  -0.052  2.219      -0.655     1.335      0.010
H30   1.288   2.063   -3.865  -0.028  0.012   -0.047  0.094      0.011      -0.249     -0.005
H31   -1.137  2.700   -4.411  0.013   -0.046  -0.006  -0.448     0.210      -0.201     0.007
H32   0.311   -1.772  3.118   0.008   0.021   0.012   -0.369     0.010      -1.165     0.008
H33   1.257   -3.919  2.414   -0.013  0.026   -0.003  0.846      -3.226     3.322      0.052

Sum of the work: 2.876 eV. Energy above the relaxed shape: 2.865 eV

C#CCOCOCC(N)=O

atom  x (Å)   y (Å)   z (Å)   dx (Å)  dy (Å)  dz (Å)  Fx (eV/Å)  Fy (eV/Å)  Fz (eV/Å)  work (eV)
C1    -3.926  -0.313  -0.016  0.000   0.000   0.000   0.086      -0.033     0.019      0.000
C2    -2.849  -0.764  0.285   0.000   0.000   0.000   0.105      -0.260     0.209      0.000
C3    -1.533  -1.297  0.647   0.000   0.000   0.000   -0.422     -3.016     1.861      0.000
O4    -0.820  -0.447  1.534   0.000   0.000   0.000   -0.182     -0.406     0.028      0.000
C5    -0.484  0.785   0.967   0.000   0.000   0.000   0.004      0.083      -0.093     0.000
O6    0.425   0.667   -0.092  0.000   0.000   0.000   -0.013     0.003      0.011      0.000
C7    1.698   0.203   0.323   0.000   0.000   0.000   0.017      -0.021     -0.004     0.000
C8    2.671   0.192   -0.839  0.000   0.000   0.000   -0.032     0.009      -0.006     0.000
N9    2.157   0.572   -2.028  0.000   0.000   0.000   -0.026     0.018      -0.020     0.000
O10   3.823   -0.152  -0.667  0.000   0.000   0.000   0.036      -0.016     0.010      0.000
H11   -4.879  0.073   -0.276  0.000   0.000   0.000   -0.033     0.024      -0.017     0.000
H12   -0.951  -1.475  -0.260  0.000   0.000   0.000   -0.019     -0.263     0.177      0.000
H13   -1.682  -2.526  1.330   -0.035  -0.284  0.158   0.470      3.905      -2.198     0.736
H14   -0.053  1.368   1.783   0.000   0.000   0.000   -0.009     -0.027     0.004      0.000
H15   -1.361  1.280   0.550   0.000   0.000   0.000   0.000      -0.004     0.002      0.000
H16   1.641   -0.810  0.724   0.000   0.000   0.000   0.000      0.006      -0.003     0.000
H17   2.113   0.853   1.097   0.000   0.000   0.000   0.000      0.010      0.009      0.000
H18   2.768   0.618   -2.822  0.000   0.000   0.000   0.003      -0.008     0.008      0.000
H19   1.209   0.891   -2.086  0.000   0.000   0.000   0.017      -0.004     0.002      0.000

Sum of the work: 0.736 eV. Energy above the relaxed shape: 0.999 eV